## Effects of one substituent, calculated (isolated molecules, 298.15 K, ±2 kJ/mol)

### Bond dissociation enthalpy

substituent	molecule	product	bond dissociation enthalpy (kJ/mol)
ethynyl	C#CCCCC[N+](=O)[O-]	C#C[CH]CCC[N+](=O)[O-] + [H]	373
amino	NCCCC[N+](=O)[O-]	N[CH]CCC[N+](=O)[O-] + [H]	381
formyl	O=CCCCC[N+](=O)[O-]	O=C[CH]CCC[N+](=O)[O-] + [H]	382
isopropyl	CC(C)CCCC[N+](=O)[O-]	CC(C)[CH]CCC[N+](=O)[O-] + [H]	415
trifluoromethyl	O=[N+]([O-])CCCCC(F)(F)F	O=[N+]([O-])CCC[CH]C(F)(F)F + [H]	425

### Deprotonation enthalpy

substituent	molecule	product	deprotonation enthalpy (kJ/mol)
cyano	CCC(N)C(=O)NCC#N	CC[C-](N)C(=O)NCC#N	1527
acetoxy	CCC(N)C(=O)NCOC(C)=O	CC[C-](N)C(=O)NCOC(C)=O	1550
aminomethyl	CCC(N)C(=O)NCCN	CC[C-](N)C(=O)NCCN	1561
cyclopropyl	CCC(N)C(=O)NCC1CC1	CC[C-](N)C(=O)NCC1CC1	1574
methyl	CCNC(=O)C(N)CC	CCNC(=O)[C-](N)CC	1580

### Proton affinity

substituent	molecule	product	proton affinity (kJ/mol)
methoxy	COCOc1cccc(C2CC2)c1	COC[OH+]c1cccc(C2CC2)c1	814
isopropyl	CC(C)COc1cccc(C2CC2)c1	CC(C)C[OH+]c1cccc(C2CC2)c1	817
carboxy	O=C(O)COc1cccc(C2CC2)c1	O=C(O)C[OH+]c1cccc(C2CC2)c1	819
cyclopropyl	c1cc(OCC2CC2)cc(C2CC2)c1	c1cc([OH+]CC2CC2)cc(C2CC2)c1	825
phenyl	c1ccc(COc2cccc(C3CC3)c2)cc1	c1ccc(C[OH+]c2cccc(C3CC3)c2)cc1	828